**Calculated conformers (isolated molecules, atoms numbered as in the SMILES, hydrogens last, ±0.1 kcal/mol)**

**c1nnsc1C[C@@H]1CC[C@@H]2OCCC[C@H]2C1**

conformer: shape | energy above the lowest (kcal/mol)
1: S4-C5-C6-C7 64°; C5-C6-C7-C8 180° | 0.00
2: S4-C5-C6-C7 -66°; C5-C6-C7-C8 -62° | 0.12
3: S4-C5-C6-C7 -96°; C5-C6-C7-C8 -177° | 0.44
4: S4-C5-C6-C7 108°; C5-C6-C7-C8 -67° | 0.67
5: S4-C5-C6-C7 89°; C5-C6-C7-C8 55° | 0.98

**c1nnsc1C[C@@H]1CC[C@H]2OCCC[C@@H]2C1**

1: S4-C5-C6-C7 68°; C5-C6-C7-C8 -177°; C6 on C7 equatorial; O11 on C10 equatorial; C14 on C15 equatorial; C9 on C10 equatorial; C16 on C15 equatorial | 0.00
2: S4-C5-C6-C7 -66°; C5-C6-C7-C8 -60°; C6 on C7 equatorial; O11 on C10 equatorial; C14 on C15 equatorial; C9 on C10 equatorial; C16 on C15 equatorial | 0.13
3: S4-C5-C6-C7 103°; C5-C6-C7-C8 -61°; C6 on C7 equatorial; O11 on C10 equatorial; C14 on C15 equatorial; C9 on C10 equatorial; C16 on C15 equatorial | 0.65
4: S4-C5-C6-C7 -87°; C5-C6-C7-C8 66°; C6 on C7 equatorial; O11 on C10 equatorial; C14 on C15 equatorial; C9 on C10 equatorial; C16 on C15 equatorial | 0.79
5: S4-C5-C6-C7 81°; C5-C6-C7-C8 58°; C6 on C7 equatorial; O11 on C10 equatorial; C14 on C15 equatorial; C9 on C10 equatorial; C16 on C15 equatorial | 0.80

**c1noc(CCC[C@@H]2CCCNCC2)n1**

1: O3-C4-C5-C6 50°; C4-C5-C6-C7 76°; C5-C6-C7-C8 -68°; C6-C7-C8-C9 -68° | 0.00
2: O3-C4-C5-C6 111°; C4-C5-C6-C7 -57°; C5-C6-C7-C8 -58°; C6-C7-C8-C9 -55° | 0.84
3: O3-C4-C5-C6 111°; C4-C5-C6-C7 -64°; C5-C6-C7-C8 176°; C6-C7-C8-C9 -175° | 1.04
4: O3-C4-C5-C6 -147°; C4-C5-C6-C7 66°; C5-C6-C7-C8 -177°; C6-C7-C8-C9 -58° | 1.16
5: O3-C4-C5-C6 -171°; C4-C5-C6-C7 179°; C5-C6-C7-C8 -176°; C6-C7-C8-C9 -58° | 1.35

**c1noc(CCCc2nnc3nccnc3n2)n1**

1: O3-C4-C5-C6 152°; C4-C5-C6-C7 -80°; C5-C6-C7-C8 59°; C6-C7-C8-N9 85° | 0.00
2: O3-C4-C5-C6 35°; C4-C5-C6-C7 67°; C5-C6-C7-C8 -73°; C6-C7-C8-N9 102° | 0.81
3: O3-C4-C5-C6 -164°; C4-C5-C6-C7 79°; C5-C6-C7-C8 -68°; C6-C7-C8-N9 92° | 0.89
4: O3-C4-C5-C6 79°; C4-C5-C6-C7 56°; C5-C6-C7-C8 65°; C6-C7-C8-N9 -171° | 1.26
5: O3-C4-C5-C6 167°; C4-C5-C6-C7 -65°; C5-C6-C7-C8 -62°; C6-C7-C8-N9 -83° | 1.40

**c1noc(CN[C@@H]2CC[C@@H]3SCC[C@@H]32)n1**

1: O3-C4-C5-N6 -145°; C4-C5-N6-C7 62°; C5-N6-C7-C8 -172° | 0.00
2: O3-C4-C5-N6 58°; C4-C5-N6-C7 54°; C5-N6-C7-C8 -173° | 0.00
3: O3-C4-C5-N6 144°; C4-C5-N6-C7 -62°; C5-N6-C7-C8 -64° | 0.18
4: O3-C4-C5-N6 147°; C4-C5-N6-C7 168°; C5-N6-C7-C8 -170° | 0.78

**c1noc(CN[C@@H]2CC[C@H]3SCC[C@@H]23)n1**

1: O3-C4-C5-N6 157°; C4-C5-N6-C7 -68°; C5-N6-C7-C8 -80° | 0.00
2: O3-C4-C5-N6 -154°; C4-C5-N6-C7 66°; C5-N6-C7-C8 -169° | 0.22
3: O3-C4-C5-N6 -56°; C4-C5-N6-C7 -54°; C5-N6-C7-C8 -67° | 0.30
4: O3-C4-C5-N6 161°; C4-C5-N6-C7 -70°; C5-N6-C7-C8 -81° | 0.32
5: O3-C4-C5-N6 -138°; C4-C5-N6-C7 60°; C5-N6-C7-C8 -172° | 1.17